Reaction thermochemistry (computed, gas phase, 298.15 K, from a machine-learned potential, ±4 kJ/mol)

reaction: type; reaction enthalpy (kJ/mol); Gibbs energy of reaction (kJ/mol)
CS(=O)(=O)c1cccc(C=CCC2CC2)c1 + hydrogen bromide, Br → CS(=O)(=O)c1cccc(CC(Br)CC2CC2)c1: addition of hydrogen bromide to the C=C bond; -66.7; -18.0
CS(=O)(=O)c1cccc(C=CCC2CC2)c1 + 1,3-butadiene, C=CC=C → CS(=O)(=O)c1cccc(C2CC=CCC2CC2CC2)c1: Diels-Alder reaction with 1,3-butadiene; -156.3; -91.2
CS(=O)(=O)c1cccc(C=CCC2CC2)c1 + water, O → CS(=O)(=O)c1cccc(CC(O)CC2CC2)c1: addition of water to the C=C bond; -37.3; 13.1
CS(=O)(=O)c1cccc(C=CCC2CC2)c1 + chlorine, ClCl → CS(=O)(=O)c1cccc(C=CCC2(Cl)CC2)c1 + hydrogen chloride, Cl: chlorination of a saturated carbon; -125.5; -121.0